## Computed isomers of C10H17NO2 (isolated molecules, 298.15 K, machine-learned potential, ±0.01 eV)

{"isomer": "CN(C)[C@@H]1C=CCC[C@@H]1CC(=O)O", "relative_enthalpy_ev": 0.079}
{"isomer": "CN(C)[C@@H]1C=CCC[C@H]1CC(=O)O", "relative_enthalpy_ev": 0.000}